**Calculated conformers of CCc1nc2c(s1)[C@H]([C@H](/C=C/C(F)(F)F)Cc1cn[nH]c1)CN2 (isolated molecules, atoms numbered as in the SMILES, hydrogens last, ±0.4 kJ/mol)**

{"conformer": "1", "shape": "C1-C2-C3-N4 47°; C6-C8-C9-C10 76°; C8-C9-C10-C11 1°; C10-C11-C12-F13 124°; C8-C9-C16-C17 74°", "energy_above_the_lowest_kj_per_mol": 0.0}
{"conformer": "2", "shape": "C1-C2-C3-N4 58°; C6-C8-C9-C10 -171°; C8-C9-C10-C11 129°; C10-C11-C12-F13 123°; C8-C9-C16-C17 -171°", "energy_above_the_lowest_kj_per_mol": 0.1}
{"conformer": "3", "shape": "C1-C2-C3-N4 -66°; C6-C8-C9-C10 -174°; C8-C9-C10-C11 131°; C10-C11-C12-F13 -117°; C8-C9-C16-C17 -174°", "energy_above_the_lowest_kj_per_mol": 0.6}
{"conformer": "4", "shape": "C1-C2-C3-N4 68°; C6-C8-C9-C10 -172°; C8-C9-C10-C11 -23°; C10-C11-C12-F13 -124°; C8-C9-C16-C17 57°", "energy_above_the_lowest_kj_per_mol": 1.5}
{"conformer": "5", "shape": "C1-C2-C3-N4 -148°; C6-C8-C9-C10 72°; C8-C9-C10-C11 117°; C10-C11-C12-F13 -1°; C8-C9-C16-C17 -169°", "energy_above_the_lowest_kj_per_mol": 4.0}